Relaxed molecules, calculated positions (Å). Atoms in no particular order

11
C3H3N3O2
N 1.019 0.709 0.055
N -1.001 -0.435 -0.071
O -0.927 1.849 -0.216
C -2.336 -0.521 -0.203
C -0.376 0.791 -0.090
C 1.802 -0.404 0.210
O 1.396 -1.546 0.245
N -3.481 -0.633 -0.314
H 1.468 1.610 0.040
H -0.427 -1.266 0.044
H 2.864 -0.155 0.301

Bonds of each atom but hydrogen, with their lengths:
N1: C5 1.405, C6 1.370, H9 1.007
N2: C4 1.344, C5 1.376, H10 1.016
O3: C5 1.200
C4: N2 1.344, N8 1.156
C5: N1 1.405, N2 1.376, O3 1.200
C6: N1 1.370, O7 1.213, H11 1.095
O7: C6 1.213
N8: C4 1.156

Double bonds: O3=C5, C6=O7
Triple bond: C4#N8

SMILES: N#CNC(=O)NC=O

Atoms in the order of the SMILES: N8, C4, N2, C5, O3, N1, C6, O7

21
C9H8BrClN2
C -2.214 0.935 -0.916
C -0.220 -0.041 0.038
Br 3.859 -0.860 -0.770
H 1.917 0.488 -1.516
C -0.443 0.669 1.216
C -1.109 0.100 -1.026
H 0.243 0.557 2.043
H 2.304 0.813 0.199
H 0.679 -2.098 1.509
H -1.729 2.052 2.248
C -1.547 1.503 1.336
N 1.400 -1.459 1.197
Cl -3.799 2.667 0.412
N 0.656 -2.778 -1.902
H -0.954 -0.453 -1.942
C 2.157 0.047 -0.554
C 0.829 -1.941 -1.122
C 1.040 -0.894 -0.092
H 2.264 -1.981 1.111
C -2.424 1.630 0.267
H -2.907 1.044 -1.736

Bonds of each atom but hydrogen, with their lengths:
C1: C6 1.389, C20 1.388, H21 1.079
C2: C5 1.393, C6 1.394, C18 1.527
Br3: C16 1.941
C5: C2 1.393, H7 1.080, C11 1.389
C6: C1 1.389, C2 1.394, H15 1.081
C11: C5 1.389, H10 1.080, C20 1.389
N12: H9 1.013, C18 1.453, H19 1.013
Cl13: C20 1.728
N14: C17 1.157
C16: Br3 1.941, H4 1.085, H8 1.084, C18 1.532
C17: N14 1.157, C18 1.484
C18: C2 1.527, N12 1.453, C16 1.532, C17 1.484
C20: C1 1.388, C11 1.389, Cl13 1.728

Triple bond: N14#C17
Aromatic bonds: C1:C6, C1:C20, C2:C5, C2:C6, C5:C11, C11:C20

SMILES: N#C[C@@](N)(CBr)c1ccc(Cl)cc1

Atoms in the order of the SMILES: N14, C17, C18, N12, C16, Br3, C2, C5, C11, C20, Cl13, C1, C6

25
C11H10ClNO2
N 0.589 -3.081 0.775
C 1.892 -2.768 0.604
C 3.136 -1.552 -1.126
H -1.103 1.629 2.267
C -2.584 2.537 1.022
H 0.835 0.462 1.498
O 2.805 -3.530 0.853
H 3.984 -2.221 -0.927
C 0.992 -0.542 -0.327
C 0.419 0.338 0.502
C -1.451 1.767 1.252
H 0.368 -3.972 1.180
C -0.757 1.161 0.201
H -3.119 2.998 1.838
H -2.694 2.299 -2.358
C -3.025 2.711 -0.281
H 2.761 -0.880 0.836
C -1.218 1.368 -1.104
H -0.128 -2.391 0.652
H -0.680 0.944 -1.941
C -2.345 2.136 -1.350
H 0.601 -0.696 -1.325
O 2.975 -1.020 -2.196
C 2.181 -1.367 0.045
Cl -4.432 3.669 -0.587

Bonds of each atom but hydrogen, with their lengths:
N1: C2 1.351, H12 1.003, H19 1.003
C2: N1 1.351, O7 1.215, C24 1.536
C3: H8 1.098, O23 1.206, C24 1.522
C5: C11 1.389, H14 1.079, C16 1.387
O7: C2 1.215
C9: C10 1.338, H22 1.083, C24 1.494
C10: H6 1.086, C9 1.338, C13 1.467
C11: H4 1.082, C5 1.389, C13 1.398
C13: C10 1.467, C11 1.398, C18 1.399
C16: C5 1.387, C21 1.391, Cl25 1.729
C18: C13 1.399, H20 1.082, C21 1.386
C21: H15 1.079, C16 1.391, C18 1.386
O23: C3 1.206
C24: C2 1.536, C3 1.522, C9 1.494, H17 1.095
Cl25: C16 1.729

Double bonds: C2=O7, C3=O23, C9=C10
Aromatic bonds: C5:C11, C5:C16, C11:C13, C13:C18, C16:C21, C18:C21

SMILES: NC(=O)[C@@H](C=O)/C=C/c1ccc(Cl)cc1

Atoms in the order of the SMILES: N1, C2, O7, C24, C3, O23, C9, C10, C13, C11, C5, C16, Cl25, C21, C18

25
C8H15NO
H 0.846 1.929 -0.260
H -4.068 -0.381 1.572
H -0.265 0.661 -0.796
C -3.040 -0.679 1.436
H -3.044 -0.107 -0.714
H 1.223 -1.695 -0.091
C 2.232 0.819 -2.038
C -0.676 0.249 1.836
H 1.448 0.780 -2.807
H -1.715 -1.264 -0.241
H -0.635 0.010 2.892
H 2.481 1.861 -1.850
C 0.486 0.440 1.205
C -2.429 -0.517 0.073
H -2.726 -1.532 2.019
H 0.734 -1.371 -1.768
C 0.653 0.854 -0.230
N 1.817 0.181 -0.801
C 1.533 -1.229 -1.025
H 2.346 0.296 1.176
H 3.116 0.315 -2.426
H 2.432 -1.728 -1.384
O 1.669 0.318 1.871
H -2.411 1.399 1.148
C -2.011 0.393 1.201

Bonds of each atom but hydrogen, with their lengths:
C4: H2 1.079, C14 1.502, H15 1.080, C25 1.504
C7: H9 1.099, H12 1.088, N18 1.452, H21 1.089
C8: H11 1.083, C13 1.336, C25 1.485
C13: C8 1.336, C17 1.503, O23 1.363
C14: C4 1.502, H5 1.080, H10 1.080, C25 1.508
C17: H1 1.093, H3 1.096, C13 1.503, N18 1.461
N18: C7 1.452, C17 1.461, C19 1.456
C19: H6 1.089, H16 1.100, N18 1.456, H22 1.089
O23: C13 1.363, H20 0.970
C25: C4 1.504, C8 1.485, C14 1.508, H24 1.084

Double bond: C8=C13

SMILES: CN(C)C/C(O)=C\C1CC1

Atoms in the order of the SMILES: C19, N18, C7, C17, C13, O23, C8, C25, C4, C14

13
C5H5ClN2
H -3.745 0.310 -0.364
H 2.269 -0.660 1.442
C 1.921 -0.243 0.496
C -1.690 0.352 0.157
Cl -2.709 -1.376 -1.659
C 2.878 0.789 0.083
C -0.338 -0.156 0.007
H -1.829 1.160 0.862
C -2.758 -0.099 -0.506
N 0.608 0.342 0.703
H -0.173 -0.963 -0.710
N 3.642 1.586 -0.258
H 1.926 -1.041 -0.254

Bonds of each atom but hydrogen, with their lengths:
C3: H2 1.091, C6 1.467, N10 1.452, H13 1.095
C4: C7 1.452, H8 1.081, C9 1.336
Cl5: C9 1.721
C6: C3 1.467, N12 1.156
C7: C4 1.452, N10 1.276, H11 1.092
C9: H1 1.078, C4 1.336, Cl5 1.721
N10: C3 1.452, C7 1.276
N12: C6 1.156

Double bonds: C4=C9, C7=N10
Triple bond: C6#N12

SMILES: N#CC/N=C/C=C\Cl

Atoms in the order of the SMILES: N12, C6, C3, N10, C7, C4, C9, Cl5

19
C6H9NO2S
O 1.889 0.828 1.390
H 2.981 -1.497 -1.072
H 0.750 -2.450 0.461
O 0.035 1.458 -0.380
S 2.154 -0.578 0.967
C -0.907 0.658 0.291
C 0.638 -1.372 0.490
C 2.872 -0.488 -0.679
H -1.382 -1.498 0.126
C -2.228 0.897 -0.442
C -0.558 -0.813 0.295
H -1.021 0.988 1.330
H 0.803 1.517 0.217
H -2.451 1.962 -0.417
N -4.189 -0.459 0.635
H 3.847 -0.020 -0.568
H -2.115 0.604 -1.486
C -3.337 0.154 0.150
H 2.215 0.110 -1.305

Bonds of each atom but hydrogen, with their lengths:
O1: S5 1.492
O4: C6 1.406, H13 0.975
S5: O1 1.492, C7 1.777, C8 1.798
C6: O4 1.406, C10 1.530, C11 1.512, H12 1.096
C7: H3 1.084, S5 1.777, C11 1.335
C8: H2 1.088, S5 1.798, H16 1.087, H19 1.087
C10: C6 1.530, H14 1.088, H17 1.090, C18 1.460
C11: C6 1.512, C7 1.335, H9 1.085
N15: C18 1.156
C18: C10 1.460, N15 1.156

Double bonds: O1=S5, C7=C11
Triple bond: N15#C18

SMILES: C[S@@](=O)/C=C\[C@@H](O)CC#N

Atoms in the order of the SMILES: C8, S5, O1, C7, C11, C6, O4, C10, C18, N15